Electron affinities of radicals, calculated (gas phase, 298.15 K, machine-learned potential, ±0.5 kcal/mol):

radical,anion,electron affinity (kcal/mol)
COCCC(C)C[O],COCCC(C)C[O-],45.9
[CH2]C(=O)Nc1cnno1,[CH2-]C(=O)Nc1cnno1,57.8
CC(=O)[N]c1cnno1,CC(=O)[N-]c1cnno1,80.8